**Proton affinities of CC(=O)Oc1ccncc1CO (calculated, gas phase, 298.15 K, machine-learned potential, ±0.02 eV)**

ion formed	atom	proton affinity (eV)
CC(=O)Oc1cc[nH+]cc1CO	N	9.883
CC(=O)Oc1ccncc1C[OH2+]	O	8.769
CC(=[OH+])Oc1ccncc1CO	O	8.764
CC(=O)[OH+]c1ccncc1CO	O	8.174